Geometry (calculated, isolated molecules, Å, at the energy minimum):

CN(c1ccsc1)[C@@H](OC[Si](C)(C)C)S(N)(=O)=O, C10H20N2O3S2Si

38
CN(c1ccsc1)[C@@H](OC[Si](C)(C)C)S(N)(=O)=O C10H20N2O3S2Si
C -0.10 -2.83 2.10
H -1.44 1.14 -2.64
H -2.31 -1.99 3.38
C -0.58 1.79 -2.42
H -0.05 -2.66 3.17
H 1.68 -1.33 1.24
C -2.49 -1.34 2.54
Si 1.02 0.83 -2.43
H -0.56 2.57 -3.18
C -1.63 -1.04 1.51
H 1.32 0.68 -4.88
S 1.01 0.37 2.71
O 2.27 1.00 2.56
H -1.07 1.16 2.74
C -2.21 -0.11 0.59
C 1.25 -0.04 -4.06
H 3.40 1.41 -2.12
O 0.70 -0.43 3.86
H 0.84 -3.26 1.77
N -0.35 -1.61 1.34
H -1.71 0.25 -0.29
H 2.38 2.35 -1.03
H -4.13 0.94 0.44
H 2.49 2.79 -2.74
N -0.13 1.53 2.63
C 0.94 -0.50 -1.09
H -0.02 2.11 1.81
O 0.72 0.15 0.17
C 0.77 -0.72 1.26
H 0.42 -0.71 -4.28
H -0.75 2.26 -1.45
C 2.46 1.95 -2.05
H -0.90 -3.54 1.87
H 1.88 -1.06 -1.05
H 0.14 -1.23 -1.27
S -3.98 -0.51 2.39
C -3.47 0.27 0.96
H 2.17 -0.64 -4.07

Rotational constants (GHz): 0.420, 0.229, 0.183

C[S@@](=O)[C@@H]1C(=O)N[C@@H]1C=O, C5H7NO3S

17
C[S@@](=O)[C@@H]1C(=O)N[C@@H]1C=O C5H7NO3S
S 0.60 0.24 1.37
H -0.91 2.52 -0.60
C -1.53 1.78 -0.07
N -0.70 0.14 -1.79
C 1.89 -1.01 1.42
H -2.46 -0.07 -0.57
C -0.42 -0.59 0.14
H -0.87 0.42 -2.74
O -2.26 2.09 0.84
H 2.65 -0.63 2.09
H 1.47 -1.93 1.82
C -1.45 0.35 -0.56
O 1.14 -1.33 -1.72
O 1.16 1.42 0.67
C 0.22 -0.72 -1.26
H 2.29 -1.16 0.41
H -0.83 -1.51 0.55

Rotational constants (GHz): 1.564, 1.178, 0.786

C[S@@](=O)[C@H]1C(=O)N[C@@H]1C=O, C5H7NO3S

17
C[S@@](=O)[C@H]1C(=O)N[C@@H]1C=O C5H7NO3S
H 2.13 2.16 2.00
O -2.54 -1.87 -1.32
C -0.12 0.06 0.09
N -0.10 -0.61 -1.89
H -0.36 -0.87 -2.82
H -0.96 0.42 0.68
C -1.71 -1.88 -0.45
H 0.35 2.08 1.97
C 0.01 0.64 -1.33
C 1.26 1.88 1.41
O 1.04 -0.59 2.36
H 1.26 2.40 0.45
H -1.91 -2.32 0.54
H 0.42 -2.06 -0.38
C -0.33 -1.30 -0.63
S 1.37 0.12 1.10
O 0.17 1.74 -1.78

Rotational constants (GHz): 1.770, 0.876, 0.649